**Bonds broken and formed (computed, gas phase, 298.15 K, bond dissociation enthalpies in kcal/mol, from a machine-learned potential, ±0.6 kcal/mol)**

COC(=O)CC=Cc1cccc(CN)c1 + [H][H] -> COC=O + CC=Cc1cccc(CN)c1; broken C-C in COC(=O)CC=Cc1cccc(CN)c1 74.0, H-H in [H][H] 104.1; formed C-H in COC=O 99.4, C-H in CC=Cc1cccc(CN)c1 82.7; ΔH 178.1 - 182.1 = -4.0 kcal/mol